# Calculated electron affinities of radicals (gas phase, 298.15 K, from a machine-learned potential, ±0.5 kcal/mol)

radical: anion; electron affinity (kcal/mol)
COC(=O)[C]1CCCC1: COC(=O)[C-]1CCCC1; 30.3